Computed dissociation curves of CC[C@@H](C)N=O and c1ccoc1, C···O (isolated molecules, molecules kept rigid in the shapes that they have in contact, zero with the same shapes far apart, from a machine-learned potential, ±0.004 eV)

distance (Å)	energy (eV)
2.97	-0.065
3.17	-0.133
3.37	-0.148
3.57	-0.140
3.77	-0.122
4.07	-0.094
4.37	-0.070
4.87	-0.042
5.37	-0.026
6.37	-0.011
7.37	-0.006
9.37	-0.002